**Reaction thermochemistry, computed (gas phase, 298.15 K, ±3 kJ/mol)**

{"reaction": "C#CC1CCCC1C(=O)OC + hydrogen ([H][H]) → C=CC1CCCC1C(=O)OC", "type": "hydrogenation of the C#C bond to C=C", "reaction_enthalpy_kj_per_mol": -171, "delta_g_kj_per_mol": -136, "log10_k": 23.9}
{"reaction": "C#CC1CCCC1C(=O)OC + methane (C) → C#CC1CCCC1C + methyl formate (COC=O)", "type": "exchange of groups with methane", "reaction_enthalpy_kj_per_mol": 35, "delta_g_kj_per_mol": 24, "log10_k": -4.3}